## Computed reaction enthalpies from bond strengths (isolated molecules, 298.15 K, bond dissociation enthalpies in kcal/mol, ±0.7 kcal/mol)

CC(C)C(NC(=O)c1ccccc1)S(C)(=O)=O + chlorine (ClCl) → hydrogen chloride (Cl) + CC(CCl)C(NC(=O)c1ccccc1)S(C)(=O)=O: ΔH -29.1 kcal/mol
  broken: H-C in CC(C)C(NC(=O)c1ccccc1)S(C)(=O)=O 101.3, Cl-Cl in chlorine (ClCl) 57.8
  formed: H-Cl in hydrogen chloride (Cl) 103.0, C-Cl in CC(CCl)C(NC(=O)c1ccccc1)S(C)(=O)=O 85.2